# Bonds broken and formed (calculated, gas phase, 298.15 K, bond dissociation enthalpies in kcal/mol, ±0.5 kcal/mol)

O=[N+]([O-])CN=CCC1CC1 + O (water) → OCC1CC1 (hydroxymethylcyclopropane) + C=NC[N+](=O)[O-]
Broken: C-C in O=[N+]([O-])CN=CCC1CC1 89.9, O-H in O (water) 118.6
Formed: C-O in OCC1CC1 (hydroxymethylcyclopropane) 91.9, C-H in C=NC[N+](=O)[O-] 98.4
ΔH = 208.5 - 190.3 = 18.2 kcal/mol